## Geometry, computed (gas phase, Å, at the energy minimum)

### C#CBCCC=C, C6H9B

Rotational constants (GHz): 4.262, 1.549, 1.260

16
C#CBCCC=C C6H9B
H -2.6948 -0.3628 -1.7881
H 3.2564 -2.1578 0.8867
H -0.7259 1.0199 -1.7111
H -0.8992 1.7130 0.7163
H -2.7796 -1.8904 -0.7523
H 1.0427 1.4153 2.4531
C 2.6225 -1.3171 1.0330
C 0.0439 1.3650 0.2868
C -2.2294 -1.0122 -1.0577
B 0.9853 0.8384 1.4129
H -0.5852 -1.4113 0.1683
H 0.5473 2.2906 -0.0372
C -0.2110 0.4651 -0.9253
H 0.7497 0.1396 -1.3321
C 1.9009 -0.3569 1.2086
C -1.0237 -0.7384 -0.5618

### C#CBCCc1ccccc1, C10H11B

Rotational constants (GHz): 3.313, 0.459, 0.448

22
C#CBCCc1ccccc1 C10H11B
C -0.5204 -0.0066 -0.6281
C 1.6280 -1.3156 3.1969
H 1.0930 -3.2322 4.3037
H 0.5235 -1.5278 0.4454
H 1.9894 0.5313 0.3644
H 0.8289 -1.0263 -1.9461
H -0.6427 -0.6472 1.4045
H -2.0818 1.4570 -3.8708
C 1.2302 0.3831 1.1434
C -2.1650 1.3948 -1.7253
H -2.0175 1.1344 0.3990
H -3.0084 2.0678 -1.6578
C -1.6454 1.0523 -2.9689
H 2.8512 0.6424 2.8726
H 0.8416 1.3967 1.3080
C -0.0091 -0.3431 -1.8814
C -1.6047 0.8686 -0.5664
H -0.1579 -0.0961 -4.0066
C -0.5647 0.1803 -3.0439
C 1.3388 -2.3382 3.7837
C 0.1162 -0.5320 0.6287
B 1.9766 -0.0439 2.4449

### C#CBCO, C3H5BO

Rotational constants (GHz): 10.958, 3.275, 2.560

10
C#CBCO C3H5BO
C 0.3376 -0.6892 1.0852
H 1.9402 0.8133 0.2401
B 0.8492 0.3587 0.1162
C -0.1385 -1.5357 1.8133
H -1.4651 -0.3537 -0.4731
C -0.0451 0.8339 -1.0642
O -1.3561 0.3015 -1.1659
H -0.1050 1.9292 -1.0297
H -0.5285 -2.2785 2.4669
H 0.5112 0.6205 -1.9889